Calculated forces (±0.009 eV/Å), one bond to hydrogen stretched or pressed. Atoms in the order of the SMILES, hydrogens last

molecule                    bond    relaxed length (Å)  length (Å)  force on H, away from its neighbour (eV/Å)  energy above the relaxed shape (eV)
CP(C)[C@H]1N[C@@H]1c1ccco1  C4–H18  1.09                1.41        -4.40                                       0.98